## Geometry, calculated (gas phase, Å, at the energy minimum)

### C(=C/c1coc2cnccc12)/c1cnncn1, C12H8N4O

25
C(=C/c1coc2cnccc12)/c1cnncn1
C 0.2727 4.0358 1.6571
N 0.0532 -4.7741 -1.5825
C -1.6556 -3.7551 -0.4674
H 3.1251 3.7579 0.0707
C 0.2810 1.9305 0.5690
H -2.6679 -1.5614 0.4151
H -2.6172 -3.8635 0.0162
C -0.3873 2.8483 1.3798
H -1.3708 2.6606 1.7864
C 1.1328 0.3026 -0.6939
C -1.0127 -2.5021 -0.5355
N 1.4984 4.3608 1.2051
H -0.2008 4.7810 2.2819
C -1.6658 -1.3504 0.0633
O 2.0645 1.2890 -0.6659
N -1.1376 -4.8569 -0.9751
C 1.5435 2.2836 0.1111
C 0.6310 -3.5826 -1.6329
C 0.0154 0.6084 0.0335
H 1.5895 -3.5535 -2.1327
H 1.3753 -0.5674 -1.2707
N 0.1667 -2.4259 -1.1447
H -1.9494 0.5366 0.7933
C -1.2250 -0.0928 0.2878
C 2.1411 3.4904 0.4310

Rotational constants (GHz): 1.673, 0.217, 0.193

### CC(=O)O[C@@H](C[Si](C)(C)C)C(F)F, C8H16F2O2Si

29
CC(=O)O[C@@H](C[Si](C)(C)C)C(F)F
H 2.3638 0.1119 -0.7080
H 1.1604 -2.3715 1.7550
H 0.7904 -3.8857 -0.7764
H 0.0206 -3.1498 -2.1805
H 2.9105 -1.5619 -0.8088
F -1.7659 1.8656 -2.7227
H 0.9761 -0.6283 1.8683
F -1.5846 3.3347 -1.1168
C -0.1035 2.1467 2.7627
H 0.2440 1.5604 -1.0783
C 0.5384 -1.5307 1.4418
O -0.8552 1.4186 0.6688
C 0.0497 -3.1487 -1.0900
O 1.3111 2.0290 0.8204
C -0.7192 1.1797 -0.7401
H -0.9204 2.8625 2.8208
C -0.8887 -0.2970 -1.0334
C 2.1124 -0.8758 -1.0970
H -1.8524 -0.6310 -0.6350
H 0.7727 2.5317 3.2713
Si 0.4732 -1.4553 -0.4250
H -2.8046 1.7668 -1.0229
H -0.4358 1.2235 3.2339
H -0.4530 -1.6711 1.8749
C -1.8054 2.0221 -1.3754
H -0.9242 -3.4842 -0.7298
H -0.9409 -0.4207 -2.1190
C 0.2314 1.8799 1.3278
H 2.0991 -0.8216 -2.1867

Rotational constants (GHz): 0.793, 0.515, 0.372

### CC(=O)C/C=C\C(N)=O, C6H9NO2

18
CC(=O)C/C=C\C(N)=O
H 2.4032 -2.2846 2.5392
H 0.0392 1.2025 0.0420
H 1.7507 -1.2637 3.7756
H 0.6359 -1.2413 -1.4988
C 0.4824 -0.8216 -0.5126
C 0.9939 -0.8954 1.9204
C -0.4351 0.3554 -0.4576
C -0.9261 0.7965 -1.8206
C -1.8190 2.0092 -1.8260
O 0.2601 0.0191 2.2594
H 1.7628 -2.2290 0.3462
H -2.1577 2.2167 -2.8357
N 1.7710 -1.5610 2.8182
O -0.6261 0.2182 -2.8418
H -1.2742 2.8684 -1.4340
H -1.3041 0.1438 0.1706
H -2.6735 1.8457 -1.1694
C 1.1167 -1.3788 0.5248

Rotational constants (GHz): 4.482, 0.719, 0.625